Tautomers, computed (gas phase, 298.15 K, machine-learned potential, ±0.4 kcal/mol)

{"tautomer_a": "N=C1CC1C(F)(F)F", "tautomer_b": "NC1=CC1C(F)(F)F", "delta_h_a_to_b_kcal_per_mol": 8.5, "delta_g_a_to_b_kcal_per_mol": 8.1}
{"tautomer_a": "NC1=C(C(F)(F)F)C1", "tautomer_b": "NC1=CC1C(F)(F)F", "delta_h_a_to_b_kcal_per_mol": -4.6, "delta_g_a_to_b_kcal_per_mol": -4.0}